Distorted molecules: computed positions (Å) and forces (eV/Å, ±0.009); atoms in the order of the SMILES, hydrogens last

O=C1OC[C@@H](Cc2ccccc2)[C@H]1CCO

Energy above the relaxed shape: 1.644 eV

{"atoms": ["O", "C", "O", "C", "C", "C", "C", "C", "C", "C", "C", "C", "C", "C", "C", "O", "H", "H", "H", "H", "H", "H", "H", "H", "H", "H", "H", "H", "H", "H", "H", "H"],
 "positions": [[-0.429, 1.847, 3.168], [-0.531, 0.913, 2.354], [-1.79, 0.675, 1.841], [-1.616, -0.509, 0.933], [-0.109, -0.533, 0.575], [0.258, 0.332, -0.608], [-0.486, -0.109, -1.915], [-1.516, 0.571, -2.454], [-2.192, 0.139, -3.584], [-1.729, -0.915, -4.195], [-0.638, -1.709, -3.68], [-0.024, -1.27, -2.511], [0.575, -0.092, 1.824], [1.917, 0.465, 1.886], [2.545, 0.621, 3.202], [2.268, 1.921, 3.86], [-2.213, -0.326, 0.088], [-1.962, -1.447, 1.445], [0.229, -1.616, 0.319], [-0.114, 1.35, -0.43], [1.353, 0.41, -0.729], [-1.854, 1.531, -1.983], [-3.05, 0.743, -4.054], [-2.273, -1.368, -5.103], [-0.322, -2.605, -4.218], [0.836, -1.806, -2.155], [0.46, -0.826, 2.604], [2.001, 1.345, 1.316], [2.469, -0.358, 1.298], [3.642, 0.669, 3.115], [2.347, -0.193, 3.955], [1.366, 2.045, 3.731]],
 "forces": [[0.363, -2.315, -1.935], [-0.946, 2.548, 1.824], [2.096, -1.813, -0.755], [0.716, 0.04, 1.468], [0.627, -2.731, -1.024], [-1.339, 0.957, -1.36], [2.515, -0.343, 2.198], [-1.638, 2.821, 0.995], [-2.268, 3.841, 0.183], [0.884, -5.917, -3.304], [-0.839, 1.022, -0.146], [-0.267, -0.924, -1.647], [-3.997, 1.731, 2.242], [1.593, -2.578, -2.044], [1.44, 1.385, 3.023], [2.6, -1.918, -0.647], [-0.809, 0.187, -0.998], [0.404, 0.992, -0.25], [-0.749, 1.563, 0.393], [0.268, 0.035, 0.221], [-0.537, -0.283, -0.166], [0.39, -1.015, -0.33], [1.406, -0.98, 1.057], [0.968, 0.993, 1.343], [-0.061, 0.353, 0.25], [0.161, -0.077, 0.38], [0.156, -0.914, 0.194], [0.231, 1.231, -0.654], [0.033, 1.249, 0.793], [-0.427, -0.239, -0.231], [-0.192, 0.501, -0.938], [-2.783, 0.596, -0.132]]}

C[Si](C)(C)CC(=O)O/N=C/c1cccs1

Energy above the relaxed shape: 0.346 eV

{"atoms": ["C", "Si", "C", "C", "C", "C", "O", "O", "N", "C", "C", "C", "C", "C", "S", "H", "H", "H", "H", "H", "H", "H", "H", "H", "H", "H", "H", "H", "H", "H"],
 "positions": [[1.338, 0.131, 3.669], [1.188, -0.525, 1.922], [2.198, -2.094, 1.703], [-0.615, -0.826, 1.535], [1.933, 0.805, 0.762], [1.15, 2.099, 0.851], [1.399, 2.956, 1.644], [0.15, 2.312, -0.008], [-0.122, 1.242, -0.887], [-1.109, 1.541, -1.609], [-1.639, 0.585, -2.58], [-2.717, 0.812, -3.471], [-2.931, -0.325, -4.269], [-2.001, -1.352, -4.052], [-0.888, -0.955, -2.799], [0.848, 1.066, 3.811], [0.89, -0.593, 4.406], [2.409, 0.235, 3.976], [3.232, -1.942, 1.888], [2.116, -2.436, 0.667], [1.829, -2.884, 2.303], [-1.189, 0.114, 1.577], [-1.087, -1.572, 2.206], [-0.701, -1.203, 0.502], [2.94, 1.002, 1.136], [1.951, 0.428, -0.249], [-1.642, 2.488, -1.478], [-3.275, 1.674, -3.488], [-3.677, -0.38, -5.03], [-1.962, -2.311, -4.536]],
 "forces": [[0.832, -1.551, 0.872], [0.15, 0.136, 0.269], [-0.765, 0.786, -1.172], [-0.264, -0.219, -0.353], [-0.658, 0.12, 0.403], [1.815, -1.24, 0.289], [-0.16, 0.622, 0.472], [-1.114, 0.263, -0.731], [1.022, -0.282, 0.618], [-1.637, 0.183, -0.83], [-0.408, 0.717, -0.492], [2.603, -2.472, 1.436], [1.154, -1.009, -0.108], [-0.813, 1.076, 0.217], [-0.716, 0.348, -0.424], [-0.32, 0.8, 0.021], [0.33, 0.586, -0.733], [-0.785, 0.05, -0.308], [0.933, 0.156, 0.34], [-0.034, 0.059, -0.019], [-0.321, -0.795, 0.803], [0.138, -0.331, 0.089], [0.31, 0.46, -0.268], [-0.058, 0.095, 0.334], [-0.113, 0.089, -0.082], [0.118, -0.114, -0.204], [0.188, -0.162, -0.11], [-1.087, 1.761, -0.022], [-0.364, -0.113, -0.272], [0.025, -0.02, -0.036]]}

O=C(NBr)Nc1ccc(Cl)cc1

Energy above the relaxed shape: 0.571 eV

{"atoms": ["O", "C", "N", "Br", "N", "C", "C", "C", "C", "Cl", "C", "C", "H", "H", "H", "H", "H", "H"],
 "positions": [[2.41, -1.416, -0.527], [1.666, -0.911, -1.4], [2.071, -1.183, -2.759], [1.667, 0.197, -3.972], [0.518, -0.287, -1.203], [-0.184, -0.017, -0.047], [-1.235, 0.85, -0.138], [-1.978, 1.256, 1.006], [-1.65, 0.713, 2.239], [-2.52, 1.104, 3.694], [-0.528, -0.192, 2.349], [0.266, -0.442, 1.194], [3.129, -1.372, -2.771], [0.163, 0.135, -2.033], [-1.586, 1.342, -1.06], [-2.867, 1.883, 0.88], [-0.228, -0.663, 3.307], [1.092, -1.099, 1.234]],
 "forces": [[-1.56, 0.973, -1.366], [3.46, -2.464, 1.349], [1.151, 0.2, 0.635], [0.141, -0.033, -0.263], [-0.341, 0.262, -1.397], [0.916, 0.624, 0.63], [-2.272, 1.725, 0.516], [0.129, -0.739, -0.521], [1.511, -1.222, 0.432], [0.014, -0.022, -0.383], [0.07, 0.795, -0.873], [-2.03, -0.3, 1.589], [-2.184, 0.586, 0.198], [-0.462, 0.218, -0.385], [0.563, -0.676, 0.212], [0.573, -0.128, 0.152], [-0.413, 0.616, -0.704], [0.734, -0.414, 0.182]]}

C=C(C)c1ccc(N(C)C)o1

Energy above the relaxed shape: 1.683 eV

{"atoms": ["C", "C", "C", "C", "C", "C", "C", "N", "C", "C", "O", "H", "H", "H", "H", "H", "H", "H", "H", "H", "H", "H", "H", "H"],
 "positions": [[1.618, 0.37, 2.687], [0.306, -0.081, 2.417], [-0.614, -0.424, 3.62], [-0.339, -0.088, 1.146], [-1.572, -0.38, 0.717], [-1.527, -0.235, -0.627], [-0.347, 0.181, -1.087], [0.336, 0.554, -2.228], [1.682, 0.205, -2.412], [-0.507, 0.368, -3.308], [0.473, 0.3, 0.159], [2.304, 0.534, 1.842], [2.021, 0.354, 3.65], [-1.051, -1.342, 3.497], [-1.432, 0.382, 3.699], [-0.055, -0.411, 4.567], [-2.396, -0.701, 1.433], [-2.301, -0.484, -1.264], [1.721, -0.927, -2.592], [2.098, 0.647, -3.351], [2.274, 0.393, -1.573], [-0.062, 0.755, -4.269], [-1.562, 0.765, -3.232], [-0.804, -0.725, -3.466]],
 "forces": [[-2.677, -1.441, -3.133], [1.675, 0.961, 3.411], [0.811, 3.679, -0.125], [1.865, 0.493, 0.973], [-1.423, -0.982, 4.251], [-1.32, -0.056, -3.515], [4.221, 0.696, 3.588], [-2.156, 1.393, 1.879], [0.628, -2.824, -2.229], [-2.543, -1.181, -3.632], [-0.817, 0.023, -3.525], [-0.468, 0.196, 0.55], [0.31, -0.007, 1.361], [-1.181, -2.247, -0.291], [1.072, -1.251, -0.106], [-0.121, 0.004, -0.426], [1.126, 0.457, -1.541], [-1.536, -0.31, -1.192], [0.288, 1.053, 0.175], [-0.439, 0.02, 0.98], [0.797, 0.604, 1.143], [-0.418, -0.409, 1.045], [1.404, 0.447, 0.429], [0.9, 0.684, -0.072]]}

C=C(C)C1=C[C@@H]1c1cccs1

Energy above the relaxed shape: 1.100 eV

{"atoms": ["C", "C", "C", "C", "C", "C", "C", "C", "C", "C", "S", "H", "H", "H", "H", "H", "H", "H", "H", "H", "H"],
 "positions": [[-0.093, 2.383, -0.662], [-1.05, 1.483, -0.924], [-2.508, 1.82, -1.02], [-0.683, 0.101, -1.117], [-0.98, -1.151, -1.302], [0.482, -0.849, -1.107], [1.074, -1.203, 0.327], [0.576, -1.369, 1.412], [1.533, -1.645, 2.427], [2.812, -1.661, 1.95], [2.853, -1.339, 0.268], [-0.334, 3.425, -0.503], [0.942, 2.081, -0.596], [-2.893, 1.576, -2.011], [-3.082, 1.239, -0.298], [-2.677, 2.878, -0.831], [-1.7, -1.939, -1.426], [1.142, -0.875, -1.971], [-0.49, -1.307, 1.581], [1.283, -1.825, 3.461], [3.724, -1.844, 2.491]],
 "forces": [[0.032, 0.008, 0.011], [-0.039, -0.033, -0.015], [-0.001, 0.001, -0.003], [0.05, 0.025, -0.056], [-0.026, -0.018, -0.13], [-0.396, -0.367, 2.248], [5.377, 2.231, -13.862], [-4.802, -1.411, 9.457], [0.806, -0.247, 0.945], [-0.128, -0.062, 0.385], [-1.064, 0.012, 0.363], [-0.003, 0.004, 0.002], [-0.004, 0.003, -0.001], [0.005, -0.001, 0.007], [0.002, 0.005, -0.002], [0.001, -0.002, -0.003], [0.006, 0.025, -0.018], [0.255, -0.116, 0.342], [-0.054, -0.026, 0.169], [0.021, -0.012, 0.047], [-0.039, -0.02, 0.113]]}

ClCC=C=CCCc1ccccc1

Energy above the relaxed shape: 7.482 eV

{"atoms": ["Cl", "C", "C", "C", "C", "C", "C", "C", "C", "C", "C", "C", "C", "H", "H", "H", "H", "H", "H", "H", "H", "H", "H", "H", "H", "H"],
 "positions": [[0.426, 3.097, -1.527], [0.201, 1.475, -2.078], [1.462, 0.678, -2.156], [1.556, -0.286, -1.592], [1.644, -1.407, -0.671], [1.739, -1.502, 0.724], [0.73, -1.738, 1.458], [-0.363, -0.596, 1.18], [-0.196, 0.63, 1.596], [-1.065, 1.554, 1.258], [-2.322, 1.229, 0.535], [-2.645, 0.012, 0.303], [-1.645, -1.074, 0.546], [-0.121, 1.602, -3.193], [-0.602, 1.149, -1.631], [2.415, 1.24, -2.763], [1.458, -2.328, -1.199], [2.428, -0.453, 0.894], [2.548, -2.175, 0.97], [0.225, -2.654, 1.183], [0.959, -1.695, 2.544], [0.71, 0.848, 2.123], [-0.964, 2.544, 1.507], [-3.055, 1.972, 0.465], [-3.47, -0.375, -0.291], [-1.909, -1.901, 0.123]],
 "forces": [[0.5, 1.256, 0.616], [2.616, 2.177, -6.601], [0.653, 17.776, -10.189], [2.816, -20.695, 14.428], [-1.554, 2.693, -7.987], [14.119, 5.419, -3.894], [-11.23, 0.828, 6.822], [-3.402, -8.876, -2.042], [2.34, 1.603, 1.258], [-4.892, 0.779, -2.256], [3.208, 4.519, 3.193], [1.486, -7.956, -1.579], [2.381, 9.527, 3.164], [0.309, -0.127, 1.741], [-3.622, -2.573, 2.853], [-2.666, -1.415, 1.571], [-0.236, -0.409, -0.213], [-2.135, -2.049, 0.647], [0.53, -0.71, -0.19], [-0.079, -0.532, 0.295], [-0.252, -0.429, -0.564], [0.366, 0.398, 0.275], [0.425, 2.15, 0.616], [-0.628, 1.396, -0.508], [-0.441, 0.682, 0.429], [-0.611, -5.433, -1.886]]}